Distorted molecules: calculated positions (Å) and forces (meV/Å, ±9); atoms in the order of the SMILES, hydrogens last

CC(=O)/C=N/OC(=O)Cc1ccc(C)cc1:

Energy above the relaxed shape: 5250 meV

atom x y z Fx Fy Fz
C1 -4.246 2.464 -2.113 -1772 -6282 -3057
C2 -3.786 2.690 -0.874 4988 7634 8770
O3 -3.824 3.929 -0.308 -561 -5622 -2518
C4 -2.791 1.814 -0.063 -2755 7330 2891
N5 -2.659 0.711 -0.443 1540 -8161 -2722
O6 -1.811 -0.078 0.437 -897 517 -1635
C7 -1.601 -1.305 -0.154 735 -848 2377
O8 -2.065 -1.725 -1.177 741 442 924
C9 -0.680 -2.050 0.954 1170 506 -2611
C10 0.854 -1.532 0.775 -6609 -1052 2086
C11 1.382 -0.755 1.700 1817 3810 7368
C12 2.709 -0.206 1.683 -5723 -5941 -7174
C13 3.268 -0.580 0.456 6306 3978 1929
C14 4.833 0.067 0.336 -2543 -9762 -5916
C15 2.753 -1.301 -0.558 -326 -898 -1150
C16 1.442 -1.739 -0.361 1967 -2640 -5869
H17 -5.008 1.575 -1.929 1077 1423 -749
H18 -4.766 3.277 -2.431 -1137 2131 -1537
H19 -3.469 1.955 -2.753 -853 902 345
H20 -2.426 2.128 0.936 -172 507 -859
H21 -0.726 -3.083 0.584 90 96 704
H22 -1.036 -1.903 1.982 6 -41 -569
H23 0.870 -0.489 2.744 384 -924 -2495
H24 3.090 0.338 2.371 2581 3501 4373
H25 5.522 -0.876 0.450 -1040 1714 496
H26 4.997 0.723 0.997 1314 5232 4488
H27 5.004 0.201 -0.736 -44 1208 388
H28 3.396 -1.566 -1.433 -954 383 764
H29 0.933 -2.367 -1.155 667 852 956

C=CO[C@@H](/C=C\Oc1ccccc1)C(F)(F)F:

Energy above the relaxed shape: 6358 meV

atom x y z Fx Fy Fz
C1 0.540 2.377 -0.959 -2175 -5279 6004
C2 1.092 2.977 -0.033 4675 6257 6172
O3 1.086 2.800 1.351 934 -119 -21
C4 0.341 1.684 1.908 7006 -814 -2000
C5 1.093 0.408 1.788 891 2890 491
C6 0.701 -0.593 1.064 4780 -4460 -674
O7 -0.390 -0.705 0.414 -4564 308 -992
C8 -0.661 -1.506 -0.692 175 1045 -332
C9 0.400 -1.583 -1.680 -9014 -504 5531
C10 0.183 -2.315 -2.658 -1448 -6977 -8287
C11 -1.135 -3.051 -2.862 6339 1318 -2576
C12 -2.111 -2.779 -2.084 -4586 823 4240
C13 -1.967 -1.966 -0.911 2955 292 972
C14 0.098 1.936 3.236 -8113 781 4715
F15 -0.734 0.826 3.785 1566 1908 -1507
F16 0.978 2.105 4.075 4241 120 2215
F17 -0.748 3.040 3.407 578 -1036 -687
H18 0.592 2.697 -1.784 818 4269 -11401
H19 0.016 1.542 -0.784 -1983 -2982 426
H20 1.726 3.965 -0.171 -1391 -2184 73
H21 -0.412 1.765 1.354 -7157 -485 -3606
H22 2.114 0.632 2.078 56 -1201 296
H23 1.435 -1.508 0.958 -1322 1747 144
H24 1.208 -1.198 -1.547 9202 4739 1866
H25 1.070 -2.535 -3.375 -1908 372 960
H26 -1.188 -3.688 -3.703 -221 -566 -630
H27 -3.082 -3.246 -2.148 -70 -163 -477
H28 -2.618 -1.871 -0.034 -266 -98 -914

CNC(=O)COC(F)(F)F:

Energy above the relaxed shape: 4201 meV

atom x y z Fx Fy Fz
C1 1.395 2.207 0.685 3616 6336 1389
N2 0.700 1.092 0.371 -2337 -2179 8253
C3 0.615 0.558 -0.776 -2715 392 -5429
O4 0.977 1.187 -1.814 -188 -2261 1794
C5 -0.319 -0.748 -0.905 -11313 12733 6141
O6 -0.833 -1.136 0.357 2256 3092 -1143
C7 -1.574 -2.180 0.252 760 -1063 6553
F8 -0.831 -3.195 -0.010 523 -2540 -1533
F9 -2.627 -2.124 -0.409 -2673 105 -2869
F10 -1.966 -2.336 1.578 -424 -577 -460
H11 2.254 2.301 -0.002 -664 397 -129
H12 0.812 3.280 0.711 1007 -2725 -463
H13 1.985 2.258 1.697 -1599 -909 -1393
H14 0.294 0.688 1.340 751 246 -3792
H15 0.247 -1.224 -1.320 10509 -11158 -7742
H16 -1.292 -0.541 -1.549 2493 111 826